Isomers (calculated, gas phase, 298.15 K)

**C12H14N2O2 (±3 kJ/mol)**

{"isomer": "NC(=O)c1cc2c(c(C(N)=O)c1)CCCC2", "enthalpy_above_the_lowest_of_these_kj_per_mol": 0}
{"isomer": "C[C@@]1(OC(=O)n2cccc2)CC[C@H](C#N)C1", "enthalpy_above_the_lowest_of_these_kj_per_mol": 144}
{"isomer": "O=C(OC1CC1)N1CCCc2cnccc21", "enthalpy_above_the_lowest_of_these_kj_per_mol": 211}
{"isomer": "c1nc2cc(CC[C@@H]3COCN3)ccc2o1", "enthalpy_above_the_lowest_of_these_kj_per_mol": 219}
{"isomer": "CCOc1c(OC)ccc2ncc(C)nc12", "enthalpy_above_the_lowest_of_these_kj_per_mol": 242}
{"isomer": "O=C(Oc1cccnc1)[C@@H]1C[C@@H]2CCN[C@@H]21", "enthalpy_above_the_lowest_of_these_kj_per_mol": 243}
{"isomer": "C=C[C@@H]1C[C@H](C(=O)OC)Cc2nnccc21", "enthalpy_above_the_lowest_of_these_kj_per_mol": 272}
{"isomer": "CN(c1cccc(CCO)c1)c1ccno1", "enthalpy_above_the_lowest_of_these_kj_per_mol": 335}
{"isomer": "N/C(=C\\c1cccc(/C=N/O)c1)CCC=O", "enthalpy_above_the_lowest_of_these_kj_per_mol": 345}
{"isomer": "CCc1ccc(N/C=N\\O)c2c1[C@@H](C=O)C2", "enthalpy_above_the_lowest_of_these_kj_per_mol": 404}
{"isomer": "C=C[C@@H]1C[C@H]1COc1ncccc1/C=N/O", "enthalpy_above_the_lowest_of_these_kj_per_mol": 467}
{"isomer": "C=C[C@@]1([N+](=O)[O-])CCCCc2cnccc21", "enthalpy_above_the_lowest_of_these_kj_per_mol": 469}

**C6H8 (±1.2 kJ/mol)**

{"isomer": "CC#CC1CC1", "enthalpy_above_the_lowest_of_these_kj_per_mol": 0}
{"isomer": "C#CC1CCC1", "enthalpy_above_the_lowest_of_these_kj_per_mol": 7}
{"isomer": "C#CCC1CC1", "enthalpy_above_the_lowest_of_these_kj_per_mol": 17}